## Conformers, computed (isolated molecules, atoms numbered as in the SMILES, hydrogens last, ±0.1 kcal/mol)

### N#CCC(=O)/C=C(/N)O

conformer	shape	relative energy (kcal/mol)
1	C2-C3-C4-O5 179°; C3-C4-C6-C7 -180°; C6-C7-N8-H13 177°; C6-C7-O9-H15 0°; hydrogen bond O9-H···O5 1.51 Å	0.00
2	C2-C3-C4-O5 -70°; C3-C4-C6-C7 -180°; C6-C7-N8-H13 -174°; C6-C7-O9-H15 0°; hydrogen bond O9-H···O5 1.52 Å	2.48
3	C2-C3-C4-O5 27°; C3-C4-C6-C7 -177°; C6-C7-N8-H13 5°; C6-C7-O9-H15 0°; hydrogen bond O9-H···O5 1.54 Å	2.74

15
N#CCC(=O)/C=C(/N)O conformer 1, 0.00 kcal/mol
N -3.4541 0.0460 0.2788
C -2.5599 0.7784 0.2693
C -1.4078 1.6728 0.2518
C -0.0612 0.9819 0.0825
O 0.9343 1.7449 0.0553
C 0.0161 -0.4149 -0.0288
C 1.2794 -0.9842 -0.1752
N 1.4873 -2.3023 -0.2787
O 2.3605 -0.2531 -0.2123
H -1.3737 2.2408 1.1807
H -1.5164 2.3911 -0.5597
H -0.8634 -1.0354 0.0004
H 2.4188 -2.6376 -0.4343
H 0.7149 -2.9370 -0.3170
H 2.0252 0.7088 -0.1128

15
N#CCC(=O)/C=C(/N)O conformer 2, 2.48 kcal/mol
N 0.5194 1.5133 -3.5811
C -0.1738 1.0134 -2.8033
C -1.0535 0.4070 -1.8064
C -0.2454 -0.3192 -0.7384
O 0.3459 -1.3683 -1.0755
C -0.2098 0.2196 0.5608
C 0.5402 -0.4502 1.5243
N 0.6446 -0.0462 2.7978
O 1.1901 -1.5469 1.2432
H -1.6782 1.1839 -1.3703
H -1.6920 -0.3237 -2.3010
H -0.7325 1.1273 0.8110
H 1.2802 -0.5279 3.4054
H 0.2663 0.8359 3.0796
H 0.9984 -1.7179 0.2542

15
N#CCC(=O)/C=C(/N)O conformer 3, 2.74 kcal/mol
N -0.8975 -1.2336 -3.9266
C -0.2859 -1.1312 -2.9521
C 0.5256 -1.0002 -1.7464
C -0.2528 -0.4198 -0.5735
O -1.4871 -0.5928 -0.5279
C 0.4850 0.2493 0.4264
C -0.2012 0.7333 1.5331
N 0.3873 1.3662 2.5584
O -1.4955 0.5908 1.6563
H 0.8811 -1.9901 -1.4555
H 1.4005 -0.3905 -1.9656
H 1.5500 0.3894 0.3426
H 1.3623 1.5864 2.5280
H -0.1871 1.7495 3.2846
H -1.7847 0.0932 0.8184

### CC[C@H]1O[C@H]1C(F)F

conformer	shape	relative energy (kcal/mol)
1	C1-C2-C3-O4 -163°; O4-C5-C6-F7 153°	0.00
2	C1-C2-C3-O4 77°; O4-C5-C6-F7 154°	0.01
3	C1-C2-C3-O4 -152°; O4-C5-C6-F7 49°	1.88

16
CC[C@H]1O[C@H]1C(F)F conformer 1, 0.00 kcal/mol
C 0.3623 -1.6651 -1.1109
C 0.9815 -0.3202 -0.7491
C 0.7972 -0.0186 0.7093
O 0.9844 1.3310 1.1510
C -0.3150 0.7554 1.2612
C -1.3593 1.3729 0.3874
F -2.3266 0.4547 0.1177
F -1.9570 2.3945 1.0501
H 0.5364 -1.9024 -2.1580
H 0.7938 -2.4665 -0.5117
H -0.7129 -1.6570 -0.9379
H 0.5511 0.4766 -1.3536
H 2.0518 -0.3278 -0.9609
H 1.2360 -0.7488 1.3832
H -0.6554 0.5608 2.2720
H -0.9685 1.7605 -0.5498

16
CC[C@H]1O[C@H]1C(F)F conformer 2, 0.01 kcal/mol
C -2.1203 -0.9343 0.3485
C -1.0591 -0.0366 -0.2753
C -0.0286 0.3590 0.7402
O 0.9551 -0.6237 1.0975
C 1.3899 0.5746 0.4604
C 1.9637 0.3961 -0.9086
F 1.8127 1.5475 -1.6153
F 3.2965 0.1613 -0.8131
H -2.6344 -0.4228 1.1621
H -2.8656 -1.2278 -0.3880
H -1.6648 -1.8371 0.7523
H -0.5859 -0.5499 -1.1107
H -1.5142 0.8735 -0.6711
H -0.4221 0.8886 1.6031
H 1.9612 1.2544 1.0831
H 1.5158 -0.4228 -1.4650

16
CC[C@H]1O[C@H]1C(F)F conformer 3, 1.88 kcal/mol
C -1.8931 0.2085 -0.4745
C -0.7035 1.1270 -0.2197
C 0.5588 0.5414 -0.7823
O 1.8145 0.8859 -0.1739
C 1.4041 -0.4739 -0.1489
C 1.1844 -1.0985 1.1987
F 0.4154 -0.3470 2.0153
F 0.5453 -2.2864 1.0132
H -2.8181 0.6732 -0.1395
H -1.9983 -0.0155 -1.5365
H -1.7732 -0.7341 0.0577
H -0.5802 1.3129 0.8422
H -0.8653 2.0913 -0.7046
H 0.6104 0.5469 -1.8679
H 1.9760 -1.1336 -0.7947
H 2.1229 -1.2980 1.7154

### O[C@H]1C=C(c2cccs2)C1

conformer	shape	relative energy (kcal/mol)
1	H11-O1-C2-C3 -43°; C3-C4-C5-C6 -180°	0.00
2	H11-O1-C2-C3 -43°; C3-C4-C5-C6 0°	0.79
3	H11-O1-C2-C3 176°; C3-C4-C5-C6 179°	1.14
4	H11-O1-C2-C3 177°; C3-C4-C5-C6 1°	1.89
5	H11-O1-C2-C3 78°; C3-C4-C5-C6 0°	2.11

18
O[C@H]1C=C(c2cccs2)C1 conformer 1, 0.00 kcal/mol
O -1.3954 1.7593 2.9357
C -0.6898 1.8509 1.7209
C 0.5369 0.9877 1.5353
C 0.0513 0.3880 0.4287
C 0.5508 -0.5567 -0.5384
C -0.1230 -1.0517 -1.6284
C 0.6491 -1.9689 -2.3870
C 1.8958 -2.1564 -1.8598
S 2.1387 -1.2207 -0.4474
C -1.2822 1.1106 0.4760
H -1.4577 0.8293 3.1673
H -0.5301 2.9143 1.5515
H 1.4717 0.9206 2.0743
H -1.1353 -0.7611 -1.8658
H 0.2999 -2.4662 -3.2781
H 2.6819 -2.7944 -2.2262
H -2.1367 0.4834 0.7276
H -1.5258 1.7320 -0.3863

18
O[C@H]1C=C(c2cccs2)C1 conformer 2, 0.79 kcal/mol
O 0.9890 2.4071 -2.6219
C 0.2704 2.1797 -1.4323
C -0.6162 0.9583 -1.3548
C 0.0207 0.4595 -0.2743
C -0.1755 -0.6794 0.5910
C -1.1493 -1.6497 0.5523
C -0.9990 -2.6207 1.5715
C 0.0842 -2.3756 2.3722
S 0.9211 -0.9691 1.8871
C 1.0480 1.5747 -0.2170
H 1.3503 1.5647 -2.9086
H -0.2240 3.1214 -1.2009
H -1.4706 0.6400 -1.9353
H -1.9398 -1.6558 -0.1828
H -1.6614 -3.4606 1.7112
H 0.4263 -2.9458 3.2188
H 2.0656 1.2798 -0.4720
H 1.0601 2.1716 0.6959

18
O[C@H]1C=C(c2cccs2)C1 conformer 3, 1.14 kcal/mol
O -0.3161 -3.5835 0.0904
C 0.0589 -2.4295 0.8114
C 1.0470 -1.5607 0.0834
C 0.2366 -0.4841 0.0864
C 0.3377 0.8920 -0.3312
C -0.6447 1.8481 -0.2479
C -0.2348 3.1094 -0.7519
C 1.0521 3.0901 -1.2107
S 1.7703 1.5466 -1.0313
C -0.9176 -1.2075 0.7529
H -0.8999 -4.1084 0.6414
H 0.3552 -2.6905 1.8309
H 2.0490 -1.7477 -0.2747
H -1.6230 1.6400 0.1587
H -0.8618 3.9866 -0.7759
H 1.6141 3.8993 -1.6453
H -1.7708 -1.3943 0.1029
H -1.2522 -0.8059 1.7106

18
O[C@H]1C=C(c2cccs2)C1 conformer 4, 1.89 kcal/mol
O -2.7534 0.7771 -2.1715
C -2.0072 -0.2586 -1.5688
C -0.5202 -0.0557 -1.6566
C -0.3507 -0.0626 -0.3191
C 0.7888 0.0005 0.5657
C 2.1249 0.1136 0.2612
C 2.9494 0.1630 1.4114
C 2.2312 0.0846 2.5742
S 0.5555 -0.0455 2.2717
C -1.8303 -0.1938 -0.0152
H -3.6845 0.5550 -2.1085
H -2.3499 -1.2358 -1.9198
H 0.1488 0.0291 -2.5004
H 2.4915 0.1605 -0.7532
H 4.0241 0.2521 1.3833
H 2.6009 0.0973 3.5852
H -2.1336 -1.0785 0.5468
H -2.2852 0.6978 0.4136

### N#C[C@H]1CC[C@H](O)C1

conformer	shape	relative energy (kcal/mol)
1	C5-C6-O7-H15 63°	0.00
2	C5-C6-O7-H15 -179°	0.07
3	C5-C6-O7-H15 65°	0.29
4	C5-C6-O7-H15 -58°	2.28
5	C5-C6-O7-H15 -59°	2.50

17
N#C[C@H]1CC[C@H](O)C1 conformer 1, 0.00 kcal/mol
N -1.7414 1.6921 -2.6431
C -0.9794 1.1724 -1.9448
C -0.0394 0.5160 -1.0411
C 0.1040 1.2494 0.3228
C -0.0078 0.1463 1.3913
C 0.2425 -1.1545 0.6368
O 1.6232 -1.3173 0.3255
C -0.4635 -0.9205 -0.6842
H 0.9287 0.4814 -1.5366
H 1.0655 1.7536 0.3675
H -0.6692 2.0040 0.4450
H -1.0125 0.1212 1.8146
H 0.6929 0.2834 2.2144
H -0.1358 -2.0326 1.1640
H 2.1139 -1.3825 1.1468
H -0.1795 -1.6441 -1.4439
H -1.5421 -0.9684 -0.5351

17
N#C[C@H]1CC[C@H](O)C1 conformer 2, 0.07 kcal/mol
N 0.5584 3.1254 1.6633
C 0.5902 2.0839 1.1607
C 0.6000 0.7703 0.5252
C -0.1975 -0.2953 1.3136
C -0.8017 -1.2262 0.2386
C -0.2750 -0.7240 -1.1017
O 0.9589 -1.3969 -1.3384
C -0.0457 0.7635 -0.8665
H 1.6362 0.4491 0.4283
H 0.4487 -0.8235 2.0094
H -0.9812 0.1864 1.8949
H -1.8885 -1.1634 0.2485
H -0.5247 -2.2681 0.3774
H -0.9718 -0.9154 -1.9199
H 1.3213 -1.0822 -2.1692
H 0.5763 1.2312 -1.6286
H -1.0039 1.2853 -0.8357

17
N#C[C@H]1CC[C@H](O)C1 conformer 3, 0.29 kcal/mol
N -2.2835 -0.4841 2.4262
C -1.3893 -0.0145 1.8618
C -0.2596 0.5504 1.1205
C 0.8084 -0.5343 0.8639
C 0.3770 -1.1295 -0.4718
C 0.0108 0.1049 -1.2886
O 1.1787 0.8048 -1.7134
C -0.7059 1.0200 -0.2942
H 0.1395 1.3732 1.7097
H 0.8656 -1.2591 1.6717
H 1.7775 -0.0511 0.7561
H -0.5092 -1.7542 -0.3379
H 1.1482 -1.7323 -0.9505
H -0.6167 -0.1294 -2.1502
H 1.6613 0.2412 -2.3215
H -0.4178 2.0513 -0.4795
H -1.7850 0.9429 -0.4023

17
N#C[C@H]1CC[C@H](O)C1 conformer 4, 2.28 kcal/mol
N 1.8033 -0.7245 -2.8505
C 0.9931 -0.2884 -2.1494
C -0.0227 0.2421 -1.2411
C -0.8646 -0.9074 -0.6023
C -0.8844 -0.5977 0.8926
C 0.4739 0.0500 1.1317
O 0.6392 0.6600 2.3919
C 0.6071 1.0053 -0.0525
H -0.6572 0.9057 -1.8257
H -0.3684 -1.8601 -0.7793
H -1.8556 -0.9676 -1.0441
H -1.6651 0.1323 1.1267
H -1.0488 -1.4775 1.5099
H 1.2534 -0.7120 1.0783
H -0.0470 1.3238 2.4960
H 0.0131 1.8975 0.1570
H 1.6306 1.3185 -0.2391

### N#C[C@H]1CC[C@@H](O)C1

conformer	shape	relative energy (kcal/mol)
1	C5-C6-O7-H15 168°	0.00
2	C5-C6-O7-H15 58°	0.02
3	C5-C6-O7-H15 56°	1.25
4	C5-C6-O7-H15 57°	1.25
5	C5-C6-O7-H15 58°	1.29

17
N#C[C@H]1CC[C@@H](O)C1 conformer 1, 0.00 kcal/mol
N -0.4216 -1.9479 -2.5866
C -0.6162 -1.1066 -1.8167
C -0.8503 -0.0323 -0.8531
C -1.0943 -0.5804 0.5829
C -0.1548 0.2330 1.4793
C 1.0341 0.5154 0.5789
O 1.7377 -0.7137 0.4563
C 0.3743 0.9116 -0.7354
H -1.7170 0.5234 -1.2078
H -2.1388 -0.4868 0.8697
H -0.8256 -1.6323 0.6225
H 0.1392 -0.3030 2.3785
H -0.6139 1.1781 1.7728
H 1.6890 1.2980 0.9685
H 2.3798 -0.6367 -0.2522
H 1.0464 0.8358 -1.5887
H 0.0321 1.9444 -0.6692

17
N#C[C@H]1CC[C@@H](O)C1 conformer 2, 0.02 kcal/mol
N 1.8288 -1.5354 -1.6047
C 1.5421 -0.5877 -1.0055
C 1.0912 0.5663 -0.2206
C -0.1909 1.1528 -0.8320
C -1.2820 0.1579 -0.4137
C -0.7777 -0.5307 0.8784
O -0.7140 -1.9413 0.7592
C 0.5947 0.1042 1.1573
H 1.9070 1.2842 -0.1641
H -0.3582 2.1277 -0.3739
H -0.1247 1.2910 -1.9086
H -1.4157 -0.6086 -1.1765
H -2.2449 0.6431 -0.2723
H -1.4536 -0.3604 1.7124
H -0.1384 -2.1656 0.0220
H 0.4744 0.9918 1.7796
H 1.2618 -0.5892 1.6632

17
N#C[C@H]1CC[C@@H](O)C1 conformer 3, 1.25 kcal/mol
N 1.8611 -1.8337 -1.7182
C 1.4903 -0.8260 -1.2873
C 0.9824 0.4252 -0.7194
C -0.4734 0.6557 -1.1738
C -1.2706 -0.1906 -0.1924
C -0.6106 0.1158 1.1511
O -0.8481 -0.8473 2.1562
C 0.8871 0.3285 0.8239
H 1.6447 1.2258 -1.0422
H -0.7129 1.7122 -1.0428
H -0.6333 0.3969 -2.2175
H -2.3371 0.0195 -0.1915
H -1.1332 -1.2506 -0.4250
H -1.0284 1.0379 1.5538
H -0.5582 -1.7017 1.8274
H 1.4728 -0.5034 1.2101
H 1.2675 1.2357 1.2876

17
N#C[C@H]1CC[C@@H](O)C1 conformer 4, 1.25 kcal/mol
N -0.1473 2.9015 -2.0844
C -0.3174 2.1117 -1.2565
C -0.5156 1.0942 -0.2294
C -1.0960 -0.2366 -0.7948
C -0.3129 -1.3560 -0.0876
C 0.4161 -0.6692 1.0668
O 1.4994 -1.3962 1.5997
C 0.7804 0.6910 0.4832
H -1.2072 1.5072 0.5059
H -2.1631 -0.2916 -0.5933
H -0.9680 -0.2804 -1.8734
H 0.4390 -1.7745 -0.7607
H -0.9436 -2.1751 0.2487
H -0.2683 -0.5271 1.9054
H 2.1182 -1.5772 0.8882
H 1.5839 0.5654 -0.2471
H 1.1024 1.4130 1.2294

### CC(C)(C)N(Cc1ccc2ccnnc2n1)c1cnco1

conformer	shape	relative energy (kcal/mol)
1	C1-C2-N5-C6 -70°; C2-N5-C6-C7 162°; N5-C6-C7-C8 -46°; C2-N5-C17-C18 -109°	0.00
2	C1-C2-N5-C6 176°; C2-N5-C6-C7 167°; N5-C6-C7-C8 -37°; C2-N5-C17-C18 103°	0.22
3	C1-C2-N5-C6 52°; C2-N5-C6-C7 -92°; N5-C6-C7-C8 -41°; C2-N5-C17-C18 -86°	0.55
4	C1-C2-N5-C6 159°; C2-N5-C6-C7 -90°; N5-C6-C7-C8 -34°; C2-N5-C17-C18 153°	2.07